Electron affinities of radicals (computed, gas phase, 298.15 K, ±2 kJ/mol)

| radical | anion | electron affinity (kJ/mol) |
| --- | --- | --- |
| [CH2]C(=O)Oc1cc(C(=O)O)[nH]n1 | [CH2-]C(=O)Oc1cc(C(=O)O)[nH]n1 | 225.2 |
| CC(=O)Oc1cc(C([O])=O)[nH]n1 | CC(=O)Oc1cc(C(=O)[O-])[nH]n1 | 411.2 |
| CC(=O)OC1=N[N]C(C(=O)O)=C1 | CC(=O)Oc1cc(C(=O)O)[n-]n1 | 359.3 |
| [CH2]C(=O)NCC(=O)CP(C)(C)=O | [CH2-]C(=O)NCC(=O)CP(C)(C)=O | 189.0 |
| CC(=O)[N]CC(=O)CP(C)(C)=O | CC(=O)[N-]CC(=O)CP(C)(C)=O | 323.3 |
| CC(=O)N[CH]C(=O)CP(C)(C)=O | CC(=O)N[CH-]C(=O)CP(C)(C)=O | 227.5 |
| CC(=O)NCC(=O)[CH]P(C)(C)=O | CC(=O)NCC(=O)[CH-]P(C)(C)=O | 316.5 |
| O=NC([CH]C(=O)O)CC1CC1 | O=NC([CH-]C(=O)O)CC1CC1 | 228.1 |
| [O]C(=O)CC(CC1CC1)N=O | O=NC(CC(=O)[O-])CC1CC1 | 368.8 |
| CC(C)(C)c1ccc(C([O])=O)cn1 | CC(C)(C)c1ccc(C(=O)[O-])cn1 | 366.2 |
| C[N]c1cccc(C(=O)c2nnn[nH]2)c1 | C[N-]c1cccc(C(=O)c2nnn[nH]2)c1 | 217.0 |
| CNc1cccc(C(=O)C2=NN=N[N]2)c1 | CNc1cccc(C(=O)c2nnn[n-]2)c1 | 437.5 |
| [C]#Cc1ccc2cccc(C)c2c1 | [C-]#Cc1ccc2cccc(C)c2c1 | 312.5 |
| CC1[CH]C(=O)N(c2ccccc2)CC1 | CC1[CH-]C(=O)N(c2ccccc2)CC1 | 168.1 |
| O=C(O)C1CCCC(c2ccccc2)[N]1 | O=C(O)C1CCCC(c2ccccc2)[N-]1 | 212.6 |
| [CH2]C(=O)CC(=O)C[N+](=O)[O-] | [CH2-]C(=O)CC(=O)C[N+](=O)[O-] | 261.1 |
| CC(=O)[CH]C(=O)C[N+](=O)[O-] | CC(=O)[CH-]C(=O)C[N+](=O)[O-] | 333.7 |
| CC(CCC[NH])Cc1ccccc1 | CC(CCC[NH-])Cc1ccccc1 | 88.5 |
| Cc1nc(C[NH])c[nH]1 | Cc1nc(C[NH-])c[nH]1 | 53.5 |
| CC1=NC(CN)=C[N]1 | Cc1nc(CN)c[n-]1 | 239.7 |